Computed bonds broken and formed (gas phase, 298.15 K, bond dissociation enthalpies in kJ/mol, ±2 kJ/mol)

O=COCc1ccccc1 + C -> COCc1ccccc1 + C=O
Broken: O-C in O=COCc1ccccc1 418, C-H in C 438
Formed: O-C in COCc1ccccc1 350, C-H in C=O 368
ΔH = 856 - 718 = 138 kJ/mol